# Bond dissociation enthalpies (computed, gas phase, 298.15 K, from a machine-learned potential, ±0.5 kcal/mol)

## CC(=O)c1cc(CO)no1

bond  radicals formed                                 bond dissociation enthalpy (kcal/mol)
C-C   [CH3] (methyl radical) + O=[C]c1cc(CO)no1       88.7
C-C   C[C]=O (acetyl radical) + OCc1c[c]on1           102.9
C-C   CC(=O)c1c[c]no1 + [CH2]O                        105.1
C-O   [CH2]c1cc(C(C)=O)on1 + [OH] (hydroxyl radical)  83.9
C-H   [CH2]C(=O)c1cc(CO)no1 + [H] (hydrogen atom)     96.0
C-H   CC(=O)c1[c]c(CO)no1 + [H] (hydrogen atom)       122.8
C-H   CC(=O)c1cc([CH]O)no1 + [H] (hydrogen atom)      86.2
O-H   CC(=O)c1cc(C[O])no1 + [H] (hydrogen atom)       106.2

## CC(=O)c1cc(Cl)on1

bond  radicals formed                              bond dissociation enthalpy (kcal/mol)
C-C   [CH3] (methyl radical) + O=[C]c1cc(Cl)on1    89.5
C-C   C[C]=O (acetyl radical) + Clc1c[c]no1        101.4
C-Cl  CC(=O)c1c[c]on1 + [Cl] (chlorine atom)       99.7
C-H   [CH2]C(=O)c1cc(Cl)on1 + [H] (hydrogen atom)  95.8
C-H   CC(=O)c1[c]c(Cl)on1 + [H] (hydrogen atom)    124.0